# Reaction enthalpies from bond strengths (calculated, gas phase, 298.15 K, bond dissociation enthalpies in kcal/mol, ±0.5 kcal/mol)

C=CCOCCO + chloromethane (CCl) → methane (C) + C=CCOCC(O)Cl
Broken: H-C in C=CCOCCO 94.9, C-Cl in chloromethane (CCl) 83.6
Formed: H-C in methane (C) 104.7, C-Cl in C=CCOCC(O)Cl 82.6
ΔH = 178.5 - 187.3 = -8.8 kcal/mol